Computed torsional energies (isolated molecules, the rest relaxed at each angle, atoms numbered as in the SMILES, hydrogens last, ±0.4 kJ/mol):

F[C@@H](Cl)Cc1ccccc1

{"f1_c2_c4_c5_angle_degrees": -150, "energy_kj_per_mol": 14}
{"f1_c2_c4_c5_angle_degrees": -120, "energy_kj_per_mol": 23}
{"f1_c2_c4_c5_angle_degrees": -90, "energy_kj_per_mol": 11}
{"f1_c2_c4_c5_angle_degrees": -60, "energy_kj_per_mol": 3}
{"f1_c2_c4_c5_angle_degrees": -30, "energy_kj_per_mol": 12}
{"f1_c2_c4_c5_angle_degrees": 0, "energy_kj_per_mol": 23}
{"f1_c2_c4_c5_angle_degrees": 30, "energy_kj_per_mol": 12}
{"f1_c2_c4_c5_angle_degrees": 60, "energy_kj_per_mol": 0}
{"f1_c2_c4_c5_angle_degrees": 90, "energy_kj_per_mol": 6}
{"f1_c2_c4_c5_angle_degrees": 120, "energy_kj_per_mol": 15}
{"f1_c2_c4_c5_angle_degrees": 150, "energy_kj_per_mol": 5}
{"f1_c2_c4_c5_angle_degrees": 180, "energy_kj_per_mol": 1}

CC/C=C(/C)O

{"c1_c2_c3_c4_angle_degrees": -150, "energy_kj_per_mol": 2}
{"c1_c2_c3_c4_angle_degrees": -120, "energy_kj_per_mol": 0}
{"c1_c2_c3_c4_angle_degrees": -90, "energy_kj_per_mol": 1}
{"c1_c2_c3_c4_angle_degrees": -60, "energy_kj_per_mol": 5}
{"c1_c2_c3_c4_angle_degrees": -30, "energy_kj_per_mol": 11}
{"c1_c2_c3_c4_angle_degrees": 0, "energy_kj_per_mol": 12}
{"c1_c2_c3_c4_angle_degrees": 30, "energy_kj_per_mol": 11}
{"c1_c2_c3_c4_angle_degrees": 60, "energy_kj_per_mol": 5}
{"c1_c2_c3_c4_angle_degrees": 90, "energy_kj_per_mol": 1}
{"c1_c2_c3_c4_angle_degrees": 120, "energy_kj_per_mol": 0}
{"c1_c2_c3_c4_angle_degrees": 150, "energy_kj_per_mol": 2}
{"c1_c2_c3_c4_angle_degrees": 180, "energy_kj_per_mol": 3}

C[C@@H](C=O)C1CC1

{"c1_c2_c5_c6_angle_degrees": -150, "energy_kj_per_mol": 11}
{"c1_c2_c5_c6_angle_degrees": -120, "energy_kj_per_mol": 10}
{"c1_c2_c5_c6_angle_degrees": -90, "energy_kj_per_mol": 7}
{"c1_c2_c5_c6_angle_degrees": -60, "energy_kj_per_mol": 11}
{"c1_c2_c5_c6_angle_degrees": -30, "energy_kj_per_mol": 21}
{"c1_c2_c5_c6_angle_degrees": 0, "energy_kj_per_mol": 12}
{"c1_c2_c5_c6_angle_degrees": 30, "energy_kj_per_mol": 6}
{"c1_c2_c5_c6_angle_degrees": 60, "energy_kj_per_mol": 8}
{"c1_c2_c5_c6_angle_degrees": 90, "energy_kj_per_mol": 17}
{"c1_c2_c5_c6_angle_degrees": 120, "energy_kj_per_mol": 11}
{"c1_c2_c5_c6_angle_degrees": 150, "energy_kj_per_mol": 0}
{"c1_c2_c5_c6_angle_degrees": 180, "energy_kj_per_mol": 3}

S/C=C/[C@@H]1CO1

{"c2_c3_c4_c5_angle_degrees": -150, "energy_kj_per_mol": 0}
{"c2_c3_c4_c5_angle_degrees": -120, "energy_kj_per_mol": 6}
{"c2_c3_c4_c5_angle_degrees": -90, "energy_kj_per_mol": 14}
{"c2_c3_c4_c5_angle_degrees": -60, "energy_kj_per_mol": 11}
{"c2_c3_c4_c5_angle_degrees": -30, "energy_kj_per_mol": 9}
{"c2_c3_c4_c5_angle_degrees": 0, "energy_kj_per_mol": 12}
{"c2_c3_c4_c5_angle_degrees": 30, "energy_kj_per_mol": 9}
{"c2_c3_c4_c5_angle_degrees": 60, "energy_kj_per_mol": 1}
{"c2_c3_c4_c5_angle_degrees": 90, "energy_kj_per_mol": 4}
{"c2_c3_c4_c5_angle_degrees": 120, "energy_kj_per_mol": 12}
{"c2_c3_c4_c5_angle_degrees": 150, "energy_kj_per_mol": 14}
{"c2_c3_c4_c5_angle_degrees": 180, "energy_kj_per_mol": 4}